Computed conformers (isolated molecules, atoms numbered as in the SMILES, hydrogens last, machine-learned potential, ±0.1 kcal/mol)

**C[C@H](O)CC(=O)C[S@@](C)=O**

conformer	shape	ΔE (kcal/mol)
1	C1-C2-O3-H15 148°; C1-C2-C4-C5 179°; C2-C4-C5-O6 -121°; C4-C5-C7-S8 -107°; C5-C7-S8-C9 -57°; hydrogen bond O3-H···O10 1.85 Å	0.00
2	C1-C2-O3-H15 -171°; C1-C2-C4-C5 71°; C2-C4-C5-O6 -59°; C4-C5-C7-S8 -76°; C5-C7-S8-C9 -56°; hydrogen bond O3-H···O10 1.87 Å	0.05
3	C1-C2-O3-H15 149°; C1-C2-C4-C5 -174°; C2-C4-C5-O6 105°; C4-C5-C7-S8 119°; C5-C7-S8-C9 -174°; hydrogen bond O3-H···O10 1.81 Å	0.06
4	C1-C2-O3-H15 174°; C1-C2-C4-C5 180°; C2-C4-C5-O6 -4°; C4-C5-C7-S8 -86°; C5-C7-S8-C9 -64°; hydrogen bond O3-H···O6 2.14 Å	0.13
5	C1-C2-O3-H15 -164°; C1-C2-C4-C5 58°; C2-C4-C5-O6 -118°; C4-C5-C7-S8 59°; C5-C7-S8-C9 -179°; hydrogen bond O3-H···O10 1.90 Å	0.82

**C[C@H](O)CC(=O)C[Si](C)(C)C**

conformer	shape	ΔE (kcal/mol)
1	C1-C2-O3-H16 172°; C1-C2-C4-C5 177°; C2-C4-C5-O6 5°; C4-C5-C7-Si8 98°; C5-C7-Si8-C9 67°; hydrogen bond O3-H···O6 2.11 Å	0.00
2	C1-C2-O3-H16 -69°; C1-C2-C4-C5 67°; C2-C4-C5-O6 16°; C4-C5-C7-Si8 99°; C5-C7-Si8-C9 -176°; hydrogen bond O3-H···O6 2.02 Å	1.10
3	C1-C2-O3-H16 -63°; C1-C2-C4-C5 72°; C2-C4-C5-O6 -2°; C4-C5-C7-Si8 -100°; C5-C7-Si8-C9 53°; hydrogen bond O3-H···O6 2.07 Å	1.52
4	C1-C2-O3-H16 176°; C1-C2-C4-C5 -180°; C2-C4-C5-O6 -7°; C4-C5-C7-Si8 -177°; C5-C7-Si8-C9 60°; hydrogen bond O3-H···O6 2.07 Å	2.70
5	C1-C2-O3-H16 57°; C1-C2-C4-C5 -71°; C2-C4-C5-O6 -11°; C4-C5-C7-Si8 -100°; C5-C7-Si8-C9 176°	2.92

**C[C@H](O)CC(=O)Cc1ccc(Cl)cc1**

conformer	shape	ΔE (kcal/mol)
1	C1-C2-O3-H19 175°; C1-C2-C4-C5 -179°; C2-C4-C5-O6 -9°; C4-C5-C7-C8 -78°; C5-C7-C8-C9 -63°; hydrogen bond O3-H···O6 2.09 Å	0.00
2	C1-C2-O3-H19 176°; C1-C2-C4-C5 -180°; C2-C4-C5-O6 -9°; C4-C5-C7-C8 64°; C5-C7-C8-C9 -109°; hydrogen bond O3-H···O6 2.09 Å	0.43
3	C1-C2-O3-H19 174°; C1-C2-C4-C5 -179°; C2-C4-C5-O6 -5°; C4-C5-C7-C8 -180°; C5-C7-C8-C9 -85°; hydrogen bond O3-H···O6 2.11 Å	1.13
4	C1-C2-O3-H19 -68°; C1-C2-C4-C5 65°; C2-C4-C5-O6 19°; C4-C5-C7-C8 -61°; C5-C7-C8-C9 -68°; hydrogen bond O3-H···O6 2.06 Å	1.71

**CCC(=O)C[C@H](O)C(C)C**

conformer	shape	ΔE (kcal/mol)
1	C1-C2-C3-O4 -1°; C2-C3-C5-C6 -175°; C3-C5-C6-O7 -59°; C5-C6-O7-H19 62°; C5-C6-C8-C9 -58°; hydrogen bond O7-H···O4 2.04 Å	0.00
2	C1-C2-C3-O4 3°; C2-C3-C5-C6 -171°; C3-C5-C6-O7 -63°; C5-C6-O7-H19 62°; C5-C6-C8-C9 58°; hydrogen bond O7-H···O4 2.07 Å	0.18
3	C1-C2-C3-O4 -91°; C2-C3-C5-C6 -169°; C3-C5-C6-O7 -60°; C5-C6-O7-H19 60°; C5-C6-C8-C9 -58°; hydrogen bond O7-H···O4 2.02 Å	0.96
4	C1-C2-C3-O4 -94°; C2-C3-C5-C6 -166°; C3-C5-C6-O7 -64°; C5-C6-O7-H19 62°; C5-C6-C8-C9 62°; hydrogen bond O7-H···O4 2.07 Å	1.01
5	C1-C2-C3-O4 -121°; C2-C3-C5-C6 155°; C3-C5-C6-O7 66°; C5-C6-O7-H19 -57°; C5-C6-C8-C9 -51°; hydrogen bond O7-H···O4 2.05 Å	1.98

**CCC(=O)C[C@H](O)C1CC1**

conformer	shape	ΔE (kcal/mol)
1	C1-C2-C3-O4 4°; C2-C3-C5-C6 -172°; C3-C5-C6-O7 -61°; C5-C6-O7-H19 63°; C5-C6-C8-C9 84°; hydrogen bond O7-H···O4 2.05 Å	0.00
2	C1-C2-C3-O4 -6°; C2-C3-C5-C6 164°; C3-C5-C6-O7 62°; C5-C6-O7-H19 -60°; C5-C6-C8-C9 -84°; hydrogen bond O7-H···O4 2.06 Å	0.82
3	C1-C2-C3-O4 -90°; C2-C3-C5-C6 -166°; C3-C5-C6-O7 -61°; C5-C6-O7-H19 60°; C5-C6-C8-C9 84°; hydrogen bond O7-H···O4 2.03 Å	0.99
4	C1-C2-C3-O4 95°; C2-C3-C5-C6 157°; C3-C5-C6-O7 63°; C5-C6-O7-H19 -58°; C5-C6-C8-C9 -153°; hydrogen bond O7-H···O4 2.05 Å	1.65
5	C1-C2-C3-O4 2°; C2-C3-C5-C6 -144°; C3-C5-C6-O7 -168°; C5-C6-O7-H19 -170°; C5-C6-C8-C9 -89°	1.81

**CCC(=O)C[C@H](O)C=O**

conformer	shape	ΔE (kcal/mol)
1	C1-C2-C3-O4 -5°; C2-C3-C5-C6 153°; C3-C5-C6-O7 65°; C5-C6-O7-H18 -53°; C5-C6-C8-O9 -17°; hydrogen bond O7-H···O4 2.00 Å	0.00
2	C1-C2-C3-O4 4°; C2-C3-C5-C6 -170°; C3-C5-C6-O7 -64°; C5-C6-O7-H18 63°; C5-C6-C8-O9 -39°; hydrogen bond O7-H···O4 2.10 Å	0.58
3	C1-C2-C3-O4 -6°; C2-C3-C5-C6 169°; C3-C5-C6-O7 -166°; C5-C6-O7-H18 -125°; C5-C6-C8-O9 122°; hydrogen bond O7-H···O9 2.01 Å	0.90
4	C1-C2-C3-O4 -128°; C2-C3-C5-C6 157°; C3-C5-C6-O7 64°; C5-C6-O7-H18 -54°; C5-C6-C8-O9 -22°; hydrogen bond O7-H···O4 2.01 Å	1.20
5	C1-C2-C3-O4 -92°; C2-C3-C5-C6 -167°; C3-C5-C6-O7 -64°; C5-C6-O7-H18 62°; C5-C6-C8-O9 -39°; hydrogen bond O7-H···O4 2.09 Å	1.56

19
CCC(=O)C[C@H](O)C=O conformer 1, 0.00 kcal/mol
C -0.97 1.64 -2.15
C -0.52 0.27 -1.67
C -0.44 0.16 -0.18
O -0.63 1.11 0.56
C -0.11 -1.21 0.39
C 0.58 -1.11 1.74
O -0.24 -0.55 2.75
C 1.88 -0.33 1.63
O 2.44 -0.11 0.58
H -0.29 2.41 -1.81
H -1.96 1.88 -1.77
H -1.01 1.66 -3.24
H -1.18 -0.52 -2.03
H 0.47 0.02 -2.05
H -1.05 -1.76 0.51
H 0.51 -1.76 -0.32
H 0.85 -2.11 2.09
H -0.56 0.28 2.38
H 2.27 0.04 2.59

19
CCC(=O)C[C@H](O)C=O conformer 2, 0.58 kcal/mol
C 1.11 -2.46 1.55
C 0.84 -0.97 1.44
C 0.14 -0.58 0.16
O -0.23 -1.41 -0.65
C -0.07 0.90 -0.07
C -0.98 1.16 -1.25
O -0.42 0.73 -2.47
C -1.26 2.64 -1.41
O -1.44 3.38 -0.48
H 1.74 -2.80 0.74
H 1.60 -2.69 2.49
H 0.18 -3.03 1.50
H 1.76 -0.39 1.51
H 0.21 -0.62 2.27
H -0.48 1.36 0.83
H 0.90 1.36 -0.24
H -1.95 0.67 -1.08
H -0.33 -0.23 -2.39
H -1.31 2.99 -2.46

19
CCC(=O)C[C@H](O)C=O conformer 3, 0.90 kcal/mol
C -0.10 -3.09 0.24
C 0.71 -1.84 -0.01
C -0.12 -0.58 -0.08
O -1.34 -0.61 -0.05
C 0.63 0.72 -0.21
C -0.24 1.93 -0.53
O 0.57 3.00 -0.93
C -1.09 2.34 0.65
O -1.01 3.45 1.12
H -0.63 -3.03 1.19
H -0.85 -3.23 -0.54
H 0.54 -3.97 0.26
H 1.47 -1.69 0.76
H 1.27 -1.90 -0.95
H 1.19 0.89 0.72
H 1.38 0.63 -0.99
H -0.94 1.65 -1.33
H 0.33 3.74 -0.35
H -1.77 1.58 1.07

19
CCC(=O)C[C@H](O)C=O conformer 4, 1.20 kcal/mol
C 0.49 1.17 -2.35
C 1.20 1.04 -1.00
C 0.27 0.67 0.12
O 0.23 1.31 1.16
C -0.61 -0.54 -0.07
C -1.06 -1.13 1.26
O -1.87 -0.27 2.02
C 0.14 -1.59 2.08
O 1.22 -1.84 1.60
H -0.29 1.93 -2.31
H 1.20 1.46 -3.12
H 0.04 0.23 -2.65
H 1.70 1.97 -0.72
H 1.96 0.26 -1.05
H -0.08 -1.29 -0.66
H -1.49 -0.24 -0.64
H -1.65 -2.03 1.07
H -1.37 0.55 2.10
H -0.05 -1.67 3.16